Heats of reaction (calculated, gas phase, 298.15 K, from a machine-learned potential, ±0.03 eV)

reaction                                                                 type                                reaction enthalpy (eV)
O=CCC#CCBr + [H][H] (hydrogen) = OCCC#CCBr                               hydrogenation of the C=O bond       -0.858
O=CCC#CCBr + ClCl (chlorine) = O=CCC#CC(Cl)Br + Cl (hydrogen chloride)   chlorination of a saturated carbon  -0.991
CC(CC1CC1)C(N)=O + C (methane) = CCC(N)=O + CCC1CC1 (ethylcyclopropane)  exchange of groups with methane     0.198
CC(CC1CC1)C(N)=O + C (methane) = CC(C)CC1CC1 + NC=O (formamide)          exchange of groups with methane     0.389